Bonds broken and formed (computed, gas phase, 298.15 K, bond dissociation enthalpies in kcal/mol, ±0.7 kcal/mol):

C#CC(Cc1ccccc1)C(=O)NCCO + hydrogen peroxide (OO) -> C#CC(Cc1ccccc1)C(=O)O + OCCNO: ΔH -20.9 kcal/mol
  broken: C-N in C#CC(Cc1ccccc1)C(=O)NCCO 101.5, O-O in hydrogen peroxide (OO) 50.1
  formed: C-O in C#CC(Cc1ccccc1)C(=O)O 109.5, N-O in OCCNO 63.0